# Calculated conformers (isolated molecules, atoms numbered as in the SMILES, hydrogens last, ±0.4 kJ/mol)

## C[C@H]1CN[C@]1(CN[C@@]12CCCC[C@@H]1C[C@H]1CCCC[C@@H]1N2)C(=O)O

| conformer | shape | ΔE (kJ/mol) |
| --- | --- | --- |
| 1 | N4-C5-C6-N7 40°; C5-C6-N7-C8 -173°; C6-N7-C8-C9 -58°; N4-C5-C22-O23 -2°; C5-C22-O24-H57 178° | 0.00 |
| 2 | N4-C5-C6-N7 -179°; C5-C6-N7-C8 179°; C6-N7-C8-C9 65°; N4-C5-C22-O23 -111°; C5-C22-O24-H57 -179° | 0.64 |
| 3 | N4-C5-C6-N7 -54°; C5-C6-N7-C8 -71°; C6-N7-C8-C9 79°; N4-C5-C22-O23 -34°; C5-C22-O24-H57 -34°; hydrogen bond N4-H···O23 2.29 Å; hydrogen bond O24-H···N21 1.74 Å | 5.84 |
| 4 | N4-C5-C6-N7 -78°; C5-C6-N7-C8 84°; C6-N7-C8-C9 37°; N4-C5-C22-O23 -4°; C5-C22-O24-H57 178°; hydrogen bond N4-H···O23 2.28 Å; hydrogen bond N21-H···N4 2.18 Å | 5.85 |
| 5 | N4-C5-C6-N7 -67°; C5-C6-N7-C8 180°; C6-N7-C8-C9 58°; N4-C5-C22-O23 -179°; C5-C22-O24-H57 -179° | 7.80 |

## C[C@H]1CN[C@@]1(CN[C@@]12CCCC[C@H]1C[C@H]1CCCC[C@@H]1N2)C(=O)O

| conformer | shape | ΔE (kJ/mol) |
| --- | --- | --- |
| 1 | N4-C5-C6-N7 48°; C5-C6-N7-C8 119°; C6-N7-C8-C9 54°; N4-C5-C22-O23 -171°; C5-C22-O24-H57 177°; N7 on C8 axial; N21 on C8 equatorial; C14 on C13 equatorial; N7 on C8 axial; C9 on C8 equatorial; C12 on C13 equatorial; C16 on C15 equatorial; C19 on C20 equatorial; C14 on C15 equatorial; N21 on C20 equatorial | 0.00 |
| 2 | N4-C5-C6-N7 64°; C5-C6-N7-C8 176°; C6-N7-C8-C9 55°; N4-C5-C22-O23 3°; C5-C22-O24-H57 -180° | 7.31 |
| 3 | N4-C5-C6-N7 -48°; C5-C6-N7-C8 -162°; C6-N7-C8-C9 75°; N4-C5-C22-O23 14°; C5-C22-O24-H57 -176°; N7 on C8 axial; N21 on C8 equatorial; C14 on C13 equatorial; N7 on C8 axial; C9 on C8 equatorial; C12 on C13 equatorial; C16 on C15 equatorial; C19 on C20 equatorial; C14 on C15 equatorial; N21 on C20 equatorial | 12.79 |
| 4 | N4-C5-C6-N7 68°; C5-C6-N7-C8 160°; C6-N7-C8-C9 50°; N4-C5-C22-O23 169°; C5-C22-O24-H57 -179° | 26.18 |
| 5 | N4-C5-C6-N7 -167°; C5-C6-N7-C8 166°; C6-N7-C8-C9 52°; N4-C5-C22-O23 -139°; C5-C22-O24-H57 180°; hydrogen bond N7-H···O23 2.19 Å | 28.78 |

## C[C@H]1CN[C@H]1N(C)C

| conformer | shape | ΔE (kJ/mol) |
| --- | --- | --- |
| 1 | N4-C5-N6-C7 -179° | 0.00 |
| 2 | N4-C5-N6-C7 50° | 5.63 |
| 3 | N4-C5-N6-C7 180° | 8.87 |